## Bonds broken and formed (computed, gas phase, 298.15 K, bond dissociation enthalpies in kJ/mol, ±2 kJ/mol)

C=CN1CCC(C2CC2)CC1 + Br → C=CN1CCC(Br)CC1 + C1CC1
Broken: C-C in C=CN1CCC(C2CC2)CC1 413.8, Br-H in Br 364.7
Formed: C-Br in C=CN1CCC(Br)CC1 301.5, C-H in C1CC1 454.7
ΔH = 778.5 - 756.2 = 22.3 kJ/mol